Reaction energies, calculated (gas phase, 298.15 K, ±3 kJ/mol)

reaction: type; heat of reaction (kJ/mol); ΔG (kJ/mol)
COCC=C(C)c1ccc(C)cc1 + ClCl ⇌ COCC=C(C)c1ccc(C)cc1Cl + Cl: chlorination of the aromatic ring; -122.2; -119.9
COCC=C(C)c1ccc(C)cc1 + O ⇌ COCC(O)C(C)c1ccc(C)cc1: addition of water to the C=C bond; -44.6; 3.7
COCC=C(C)c1ccc(C)cc1 + O ⇌ COCCC(C)(O)c1ccc(C)cc1: addition of water to the C=C bond; -50.0; 1.6
COCC=C(C)c1ccc(C)cc1 + Br ⇌ COCC(Br)C(C)c1ccc(C)cc1: addition of hydrogen bromide to the C=C bond; -65.5; -18.4
COCC=C(C)c1ccc(C)cc1 + O[N+](=O)[O-] ⇌ COCC=C(C)c1ccc(C)c([N+](=O)[O-])c1 + O: nitration of the aromatic ring with nitric acid; -122.0; -111.1
COCC=C(C)c1ccc(C)cc1 + Cl ⇌ COCC(Cl)C(C)c1ccc(C)cc1: addition of hydrogen chloride to the C=C bond; -59.7; -12.0
COCC=C(C)c1ccc(C)cc1 + C=CC=C ⇌ COCC1CC=CCC1(C)c1ccc(C)cc1: Diels-Alder reaction with 1,3-butadiene; -152.5; -86.1
COCC=C(C)c1ccc(C)cc1 + O[N+](=O)[O-] ⇌ COCC=C(C)c1ccc(C)cc1[N+](=O)[O-] + O: nitration of the aromatic ring with nitric acid; -117.4; -111.0
N#CC(N)C[N+](=O)[O-] + C ⇌ CC[N+](=O)[O-] + N#CCN: exchange of groups with methane; 6.2; -3.3
N#CC(N)C[N+](=O)[O-] + C ⇌ C#N + CC(N)C[N+](=O)[O-]: exchange of groups with methane; 17.0; 17.7
N#CC(N)C[N+](=O)[O-] + ClCl ⇌ N#CC(N)(Cl)C[N+](=O)[O-] + Cl: chlorination of a saturated carbon; -113.4; -108.1
N#CC(N)C[N+](=O)[O-] + 3 [H][H] ⇌ N#CC(N)CN + 2 O: reduction of the nitro group with hydrogen; -452.4; -436.5
N#CC(N)C[N+](=O)[O-] + ClCl ⇌ N#CC(N)C(Cl)[N+](=O)[O-] + Cl: chlorination of a saturated carbon; -97.5; -94.5
N#CC(N)C[N+](=O)[O-] + O ⇌ NC(=O)C(N)C[N+](=O)[O-]: addition of water to the C≡N bond; -101.5; -53.4
CC(=C=O)C(F)(F)F + C ⇌ CC(C)=C=O + FC(F)F: exchange of groups with methane; 27.2; 22.2
CC(=C=O)C(F)(F)F + ClCl ⇌ O=C=C(CCl)C(F)(F)F + Cl: chlorination of a saturated carbon; -105.4; -102.7
CC(=C=O)C(F)(F)F + C ⇌ CC(F)(F)F + CC=C=O: exchange of groups with methane; -4.9; -9.8
N=C(C[SiH3])c1ccncc1 + O[N+](=O)[O-] ⇌ N=C(C[SiH3])c1ccnc([N+](=O)[O-])c1 + O: nitration of the aromatic ring with nitric acid; -121.4; -115.0
N=C(C[SiH3])c1ccncc1 + ClCl ⇌ N=C(C[SiH3])c1ccnc(Cl)c1 + Cl: chlorination of the aromatic ring; -129.0; -126.4
N=C(C[SiH3])c1ccncc1 + ClCl ⇌ N=C(C[SiH3])c1ccncc1Cl + Cl: chlorination of the aromatic ring; -111.6; -109.5
N=C(C[SiH3])c1ccncc1 + C ⇌ CC[SiH3] + N=Cc1ccncc1: exchange of groups with methane; 33.0; 23.0
N=C(C[SiH3])c1ccncc1 + [H][H] ⇌ NC(C[SiH3])c1ccncc1: hydrogenation of the C=N bond; -81.4; -45.2
N=C(C[SiH3])c1ccncc1 + C ⇌ Cc1ccncc1 + N=CC[SiH3]: exchange of groups with methane; 27.4; 15.1
N=C(C[SiH3])c1ccncc1 + O[N+](=O)[O-] ⇌ N=C(C[SiH3])c1ccncc1[N+](=O)[O-] + O: nitration of the aromatic ring with nitric acid; -101.6; -94.9
N=C(C[SiH3])c1ccncc1 + ClCl ⇌ N=C(c1ccncc1)C([SiH3])Cl + Cl: chlorination of a saturated carbon; -102.0; -98.2
COC(=O)CCc1cccs1 + ClCl ⇌ COC(=O)CC(Cl)c1cccs1 + Cl: chlorination of a saturated carbon; -118.2; -115.9
COC(=O)CCc1cccs1 + ClCl ⇌ COC(=O)CCc1ccc(Cl)s1 + Cl: chlorination of the aromatic ring; -106.9; -104.8
COC(=O)CCc1cccs1 + C ⇌ CCc1cccs1 + COC(C)=O: exchange of groups with methane; 12.6; -1.5
COC(=O)CCc1cccs1 + O[N+](=O)[O-] ⇌ COC(=O)CCc1sccc1[N+](=O)[O-] + O: nitration of the aromatic ring with nitric acid; -124.9; -116.9
COC(=O)CCc1cccs1 + C ⇌ CCCc1cccs1 + COC=O: exchange of groups with methane; 40.2; 30.2
COC(=O)CCc1cccs1 + O ⇌ CO + O=C(O)CCc1cccs1: hydrolysis of the C(=O)-O bond; 21.0; 15.3
COC(=O)CCc1cccs1 + ClCl ⇌ COC(=O)CCc1cc(Cl)cs1 + Cl: chlorination of the aromatic ring; -117.1; -114.7
COC(=O)CCc1cccs1 + O[N+](=O)[O-] ⇌ COC(=O)CCc1cc([N+](=O)[O-])cs1 + O: nitration of the aromatic ring with nitric acid; -123.0; -116.5
CC(=O)CCOCOCc1ccco1 + [H][H] ⇌ CC(O)CCOCOCc1ccco1: hydrogenation of the C=O bond; -65.2; -25.9
CC(=O)CCOCOCc1ccco1 + ClCl ⇌ CC(=O)CCOCOCc1cc(Cl)co1 + Cl: chlorination of the aromatic ring; -104.1; -105.6
CC(=O)CCOCOCc1ccco1 + ClCl ⇌ O=C(CCl)CCOCOCc1ccco1 + Cl: chlorination of a saturated carbon; -113.0; -106.4
CC(=O)CCOCOCc1ccco1 + O ⇌ CC(O)(O)CCOCOCc1ccco1: hydration of the carbonyl group; -20.0; 29.5
CC(=O)CCOCOCc1ccco1 + ClCl ⇌ CC(=O)CCOCOCc1ccc(Cl)o1 + Cl: chlorination of the aromatic ring; -103.6; -103.6
CC(=O)CCOCOCc1ccco1 + ClCl ⇌ CC(=O)C(Cl)COCOCc1ccco1 + Cl: chlorination of a saturated carbon; -118.9; -115.7
CC(=O)CCOCOCc1ccco1 + O[N+](=O)[O-] ⇌ CC(=O)CCOCOCc1occc1[N+](=O)[O-] + O: nitration of the aromatic ring with nitric acid; -118.6; -109.0
CC(=O)CCOCOCc1ccco1 + C#N ⇌ CC(O)(C#N)CCOCOCc1ccco1: addition of hydrogen cyanide to the carbonyl group; -50.1; 0.4
N#CCNC(N)=S + C ⇌ CC#N + CNC(N)=S: exchange of groups with methane; -6.3; -11.2
N#CCNC(N)=S + C ⇌ C#N + CCNC(N)=S: exchange of groups with methane; 19.2; 18.9
N#CCNC(N)=S + ClCl ⇌ N#CC(Cl)NC(N)=S + Cl: chlorination of a saturated carbon; -105.8; -102.8
N#CCNC(N)=S + O ⇌ NC(=O)CNC(N)=S: addition of water to the C≡N bond; -99.3; -53.3
Cc1ccc(CCCC(F)(F)F)cc1 + ClCl ⇌ Cc1ccc(CC(Cl)CC(F)(F)F)cc1 + Cl: chlorination of a saturated carbon; -118.1; -113.5
Cc1ccc(CCCC(F)(F)F)cc1 + ClCl ⇌ Cc1ccc(CCCC(F)(F)F)c(Cl)c1 + Cl: chlorination of the aromatic ring; -125.5; -121.7
Cc1ccc(CCCC(F)(F)F)cc1 + C ⇌ CCC(F)(F)F + CCc1ccc(C)cc1: exchange of groups with methane; 12.5; -0.2
Cc1ccc(CCCC(F)(F)F)cc1 + O[N+](=O)[O-] ⇌ Cc1ccc(CCCC(F)(F)F)cc1[N+](=O)[O-] + O: nitration of the aromatic ring with nitric acid; -119.9; -109.3
Cc1ccc(CCCC(F)(F)F)cc1 + O[N+](=O)[O-] ⇌ Cc1ccc(CCCC(F)(F)F)c([N+](=O)[O-])c1 + O: nitration of the aromatic ring with nitric acid; -119.2; -112.1
Cc1ccc(CCCC(F)(F)F)cc1 + ClCl ⇌ Cc1ccc(CCCC(F)(F)F)cc1Cl + Cl: chlorination of the aromatic ring; -126.7; -120.9
Cc1ccc(CCCC(F)(F)F)cc1 + C ⇌ CC(F)(F)F + CCCc1ccc(C)cc1: exchange of groups with methane; 10.4; 0.4
Cc1ccc(CCCC(F)(F)F)cc1 + ClCl ⇌ Cc1ccc(CCC(Cl)C(F)(F)F)cc1 + Cl: chlorination of a saturated carbon; -110.5; -106.2